## Calculated conformers of O=C(Nc1ccccc1C(F)(F)F)[C@H]1CCN[C@H]2CS[C@@H](O)C[C@@H]21 (isolated molecules, atoms numbered as in the SMILES, hydrogens last, machine-learned potential, ±0.4 kJ/mol)

| conformer | shape | relative energy (kJ/mol) |
| --- | --- | --- |
| 1 | O1-C2-N3-C4 -5°; C2-N3-C4-C5 20°; C8-C9-C10-F11 4°; O1-C2-C14-C15 -54°; S20-C21-O22-H40 -49° | 0.00 |
| 2 | O1-C2-N3-C4 -2°; C2-N3-C4-C5 19°; C8-C9-C10-F11 -116°; O1-C2-C14-C15 -62°; S20-C21-O22-H40 -49° | 0.35 |
| 3 | O1-C2-N3-C4 -2°; C2-N3-C4-C5 -18°; C8-C9-C10-F11 -124°; O1-C2-C14-C15 9°; S20-C21-O22-H40 -47° | 4.38 |
| 4 | O1-C2-N3-C4 2°; C2-N3-C4-C5 -30°; C8-C9-C10-F11 -6°; O1-C2-C14-C15 108°; S20-C21-O22-H40 167° | 14.51 |